# Deprotonation enthalpy by substituent, computed (gas phase, 298.15 K, ±2 kJ/mol)

| substituent | molecule | product | deprotonation enthalpy (kJ/mol) |
| --- | --- | --- | --- |
| methoxycarbonyl | COC(=O)CC(O)CSC | COC(=O)[CH-]C(O)CSC | 1514 |
| acetyl | CSCC(O)CC(C)=O | CSCC(O)[CH-]C(C)=O | 1475 |
| carboxy | CSCC(O)CC(=O)O | CSCC(O)[CH-]C(=O)O | 1489 |
| nitro | CSCC(O)C[N+](=O)[O-] | CSCC(O)[CH-][N+](=O)[O-] | 1443 |
| methylsulfonyl | CSCC(O)CS(C)(=O)=O | CSCC(O)[CH-]S(C)(=O)=O | 1506 |